**Bond dissociation enthalpy by substituent (computed, gas phase, 298.15 K, ±0.6 kcal/mol)**

substituent: molecule | product | bond dissociation enthalpy (kcal/mol)
4-chlorophenyl: O=C(O)Cc1cc(-c2ccc(Cl)cc2)no1 | O=C(O)Cc1[c]c(-c2ccc(Cl)cc2)no1 + [H] | 121.4
propynyl: CC#Cc1cc(CC(=O)O)on1 | CC#Cc1[c]c(CC(=O)O)on1 + [H] | 121.6
2-furyl: O=C(O)Cc1cc(-c2ccco2)no1 | O=C(O)Cc1[c]c(-c2ccco2)no1 + [H] | 122.1
aminomethyl: NCc1cc(CC(=O)O)on1 | NCc1[c]c(CC(=O)O)on1 + [H] | 122.2
chloromethyl: O=C(O)Cc1cc(CCl)no1 | O=C(O)Cc1[c]c(CCl)no1 + [H] | 122.4

H: CSC1C=CCC1 | CS[C]1C=CCC1 + [H] | 80.8
nitro: CSC1CCC=C1[N+](=O)[O-] | CS[C]1CCC=C1[N+](=O)[O-] + [H] | 82.0
cyclobutyl: CSC1CCC=C1C1CCC1 | CS[C]1CCC=C1C1CCC1 + [H] | 82.3
methoxy: COC1=CCCC1SC | COC1=CCC[C]1SC + [H] | 83.3
isopropenyl: C=C(C)C1=CCCC1SC | C=C(C)C1=CCC[C]1SC + [H] | 84.8